Vibrations, computed (gas phase, harmonic):

**C#CC/C=C\OCC(=C)C(C)C, C11H16O**

Frequencies (harmonic, cm-1): 20, 28, 44, 58, 94, 163, 173, 219, 236, 278, 290, 320, 336, 366, 389, 406, 455, 493, 572, 616, 641, 646, 673, 719, 764, 767, 911, 923, 927, 931, 940, 941, 973, 981, 983, 1038, 1091, 1118, 1141, 1154, 1193, 1228, 1270, 1285, 1308, 1325, 1343, 1379, 1391, 1405, 1417, 1430, 1460, 1479, 1496, 1498, 1504, 1513, 1525, 1694, 1723, 2173, 3028, 3028, 3031, 3036, 3047, 3103, 3104, 3105, 3110, 3118, 3121, 3148, 3153, 3206, 3240, 3464
Zero-point energy: 151.4 kcal/mol
Entropy at 298.15 K (vibrations below 60 cm^-1 counted as 60): 489.7 J/(mol K)
Rotational constants (GHz): 1.142, 0.658, 0.510

**C#CC/C=C\OCC(=C)C(F)F, C9H10F2O**

Frequencies (harmonic, cm-1): 16, 26, 37, 62, 93, 154, 173, 213, 242, 303, 320, 368, 392, 423, 544, 553, 579, 638, 645, 648, 718, 754, 759, 841, 922, 938, 946, 964, 981, 987, 1053, 1079, 1103, 1133, 1167, 1233, 1278, 1303, 1324, 1335, 1371, 1383, 1414, 1438, 1469, 1480, 1503, 1716, 1727, 2174, 3030, 3054, 3106, 3110, 3113, 3156, 3158, 3210, 3252, 3464
Zero-point energy: 106.6 kcal/mol
Entropy at 298.15 K (vibrations below 60 cm^-1 counted as 60): 475.0 J/(mol K)
Rotational constants (GHz): 1.909, 0.401, 0.368

**C#CC/C=C/OCC(=C)CC#C, C11H12O**

Frequencies (harmonic, cm-1): 23, 42, 57, 89, 113, 141, 156, 207, 223, 311, 314, 328, 331, 374, 414, 483, 543, 606, 642, 643, 655, 657, 714, 722, 783, 874, 887, 932, 943, 957, 963, 974, 1006, 1016, 1057, 1074, 1225, 1230, 1242, 1261, 1306, 1318, 1338, 1350, 1379, 1407, 1461, 1475, 1484, 1510, 1714, 1717, 2175, 2178, 3010, 3031, 3053, 3060, 3064, 3102, 3147, 3198, 3211, 3237, 3463, 3464
Zero-point energy: 121.6 kcal/mol
Entropy at 298.15 K (vibrations below 60 cm^-1 counted as 60): 481.7 J/(mol K)
Rotational constants (GHz): 1.732, 0.384, 0.352

**C#CC/C=C/OCC(=C)COC, C10H14O2**

Frequencies (harmonic, cm-1): 27, 34, 65, 80, 89, 122, 134, 186, 224, 246, 260, 314, 331, 347, 403, 417, 457, 518, 603, 644, 650, 662, 739, 805, 880, 916, 940, 949, 951, 962, 995, 1006, 1044, 1068, 1114, 1144, 1187, 1208, 1223, 1260, 1270, 1285, 1306, 1318, 1347, 1383, 1387, 1434, 1453, 1476, 1479, 1495, 1500, 1506, 1519, 1705, 1718, 2175, 2996, 3001, 3008, 3037, 3041, 3061, 3081, 3081, 3144, 3154, 3191, 3204, 3252, 3463
Zero-point energy: 136.8 kcal/mol
Entropy at 298.15 K (vibrations below 60 cm^-1 counted as 60): 494.3 J/(mol K)
Rotational constants (GHz): 1.538, 0.364, 0.314

**C#CC/C=C\OCC(=C)COC, C10H14O2**

Frequencies (harmonic, cm-1): 23, 39, 46, 55, 100, 136, 161, 171, 186, 238, 299, 322, 340, 370, 412, 422, 512, 556, 590, 643, 648, 665, 749, 766, 845, 922, 936, 938, 943, 961, 976, 986, 1034, 1051, 1086, 1129, 1163, 1184, 1225, 1231, 1265, 1287, 1307, 1324, 1327, 1384, 1414, 1431, 1446, 1478, 1480, 1497, 1501, 1501, 1518, 1709, 1724, 2174, 3002, 3012, 3030, 3042, 3060, 3074, 3099, 3099, 3141, 3147, 3155, 3205, 3242, 3462
Zero-point energy: 136.7 kcal/mol
Entropy at 298.15 K (vibrations below 60 cm^-1 counted as 60): 491.0 J/(mol K)
Rotational constants (GHz): 1.108, 0.678, 0.479